**Computed conformers (isolated molecules, atoms numbered as in the SMILES, hydrogens last, from a machine-learned potential, ±0.1 kcal/mol)**

**CC(C)[C@@H]1CCN[C@@H](S(N)(=O)=O)[C@@]2(NO)C[C@H](C(F)F)[C@H]12**

conformer  shape                                                                                                                               relative energy (kcal/mol)
1          C1-C2-C4-C5 24°; N7-C8-S9-N10 -162°; C8-S9-N10-H36 -126°; C8-C13-N14-O15 62°; C13-N14-O15-H39 126°                                  0.00
2          C1-C2-C4-C5 -28°; N7-C8-S9-N10 -150°; C8-S9-N10-H36 -129°; C8-C13-N14-O15 71°; C13-N14-O15-H39 -126°                                0.46
3          C1-C2-C4-C5 175°; N7-C8-S9-N10 56°; C8-S9-N10-H36 -59°; C8-C13-N14-O15 -44°; C13-N14-O15-H39 -124°                                  1.25
4          C1-C2-C4-C5 169°; N7-C8-S9-N10 -178°; C8-S9-N10-H36 -129°; C8-C13-N14-O15 -44°; C13-N14-O15-H39 -121°                               1.37
5          C1-C2-C4-C5 51°; N7-C8-S9-N10 -60°; C8-S9-N10-H36 -74°; C8-C13-N14-O15 76°; C13-N14-O15-H39 -33°; hydrogen bond O15-H···O11 1.93 Å  1.60

**CC(C)[C@@H]1CCN[C@@H](S(N)(=O)=O)[C@]2(NO)C[C@@H](C(F)F)[C@H]12**

conformer  shape                                                                                                                                                                  relative energy (kcal/mol)
1          C1-C2-C4-C5 180°; N7-C8-S9-N10 171°; C8-S9-N10-H36 -89°; C8-C13-N14-O15 66°; C13-N14-O15-H39 -106°; hydrogen bond N7-H···O15 2.29 Å; hydrogen bond O15-H···O12 1.95 Å  0.00
2          C1-C2-C4-C5 175°; N7-C8-S9-N10 -58°; C8-S9-N10-H36 90°; C8-C13-N14-O15 -89°; C13-N14-O15-H39 100°; hydrogen bond O15-H···O11 1.95 Å                                    0.21
3          C1-C2-C4-C5 38°; N7-C8-S9-N10 -58°; C8-S9-N10-H36 -143°; C8-C13-N14-O15 -90°; C13-N14-O15-H39 99°; hydrogen bond O15-H···O12 1.94 Å                                    1.69
4          C1-C2-C4-C5 -174°; N7-C8-S9-N10 -47°; C8-S9-N10-H36 -121°; C8-C13-N14-O15 89°; C13-N14-O15-H39 -110°; hydrogen bond O15-H···O12 2.00 Å                                 2.42
5          C1-C2-C4-C5 -82°; N7-C8-S9-N10 51°; C8-S9-N10-H36 63°; C8-C13-N14-O15 80°; C13-N14-O15-H39 -144°; hydrogen bond N7-H···O15 2.12 Å                                      2.52

**CC(C)[C@@H]1CCN[C@H](S(N)(=O)=O)[C@@]2(NO)C[C@@H](C(F)F)[C@@H]12**

conformer  shape                                                                                                                                                                relative energy (kcal/mol)
1          C1-C2-C4-C5 47°; N7-C8-S9-N10 51°; C8-S9-N10-H36 79°; C8-C13-N14-O15 -65°; C13-N14-O15-H39 -134°; hydrogen bond N7-H···O15 2.08 Å; hydrogen bond N14-H···O11 2.15 Å  0.00
2          C1-C2-C4-C5 -82°; N7-C8-S9-N10 -47°; C8-S9-N10-H36 -162°; C8-C13-N14-O15 88°; C13-N14-O15-H39 -92°                                                                   5.45
3          C1-C2-C4-C5 49°; N7-C8-S9-N10 -159°; C8-S9-N10-H36 87°; C8-C13-N14-O15 75°; C13-N14-O15-H39 126°; hydrogen bond N10-H···O15 2.15 Å                                   5.86
4          C1-C2-C4-C5 -170°; N7-C8-S9-N10 -53°; C8-S9-N10-H36 125°; C8-C13-N14-O15 -71°; C13-N14-O15-H39 118°; hydrogen bond N7-H···O15 2.25 Å                                 6.09
5          C1-C2-C4-C5 49°; N7-C8-S9-N10 -157°; C8-S9-N10-H36 88°; C8-C13-N14-O15 73°; C13-N14-O15-H39 130°; hydrogen bond N7-H···O11 2.28 Å; hydrogen bond N10-H···O15 2.16 Å  6.95

**CC(C)[C@@H]1COC(=O)[C@H]1C**

conformer  shape              relative energy (kcal/mol)
1          C1-C2-C4-C5 -61°   0.00
2          C1-C2-C4-C5 -175°  0.88
3          C1-C2-C4-C5 54°    0.95
4          C1-C2-C4-C5 75°    1.19
5          C1-C2-C4-C5 -59°   1.66

**C#C[C@@H]1N[C@@H]1S**

conformer  shape              relative energy (kcal/mol)
1          N4-C5-S6-H11 86°   0.00
2          N4-C5-S6-H11 -74°  0.18
3          N4-C5-S6-H11 -51°  1.65

**C#C[C@@H]1N[C@H]1S**

conformer  shape              relative energy (kcal/mol)
1          N4-C5-S6-H11 -81°  0.00
2          N4-C5-S6-H11 159°  0.37
3          N4-C5-S6-H11 22°   0.67
4          N4-C5-S6-H11 143°  1.35